**Isomers, calculated (isolated molecules, 298.15 K)**

**C6H11NO3 (±0.8 kJ/mol)**

isomer: enthalpy above the lowest of these (kJ/mol)
- CC(=O)NC/C(O)=C/CO: 0.0
- CC(=O)NC/C(O)=C\CO: 4.7

**C3H8BrP (±1 kJ/mol)**

- CCC[P@@H]Br: 0.0
- CP(C)CBr: 32.9

**C11H14O3S (±1 kJ/mol)**

- CS(=O)(=O)C/C(O)=C/Cc1ccccc1: 0.0
- CS(=O)(=O)C/C(O)=C\Cc1ccccc1: 3.5

**C6H8BrF (±1.5 kJ/mol)**

- F[C@@H]1CCC=C[C@H]1Br: 0.0
- FC[C@@H]1CCC=C1Br: 31.0
- FC[C@@H]1C[C@H]1/C=C\Br: 125.4
- C#CCC[C@@H](Br)CF: 143.9
- C#CCCC[C@@H](F)Br: 145.2

**C11H16N2O3S (±3 kJ/mol)**

- CC(=O)NCNS(=O)(=O)CCc1ccccc1: 0.0
- CC(C)CNS(=O)(=O)c1cccc(C(N)=O)c1: 0.3
- CN[C@@H](O)Cc1c(S)ccc(C(N)=O)c1OC: 46.1
- NC[C@@H]1C[C@H](S(=O)(=O)c2ccccn2)[C@H]1CO: 173.2
- O=C(O[C@@H]1SC[C@H]2CC[C@H]21)C(=O)N1CCCN1: 184.6

**C16H22N4OSSi (±4 kJ/mol)**

- CSc1cc(N(N)[Si](C)(C)C)ccc1CC(=O)c1ncccn1: 0.0
- C#Cc1ccc(NC(=O)N[C@@]23C[C@H]([Si](C)(C)C)CC[C@@H]2S3)nn1: 143.8

**C5H5F (±0.7 kJ/mol)**

- C#C/C(C)=C/F: 0.0
- C#C/C(C)=C\F: 3.3

**C10H11N7O4S (±4 kJ/mol)**

- CC(=O)Nc1cnc(N(C(C)=O)S(=O)(=O)c2cn[nH]n2)cn1: 0.0
- COC(=O)Nc1cnnn1CSc1ccc(N)c([N+](=O)[O-])n1: 217.5
- C=Cn1cc([N+](=O)[O-])c(COc2snc(NN)c2C(N)=O)n1: 347.2